Computed positions (Å) and forces (eV/Å, ±0.009), distorted molecules. Atoms in the order of the SMILES, hydrogens last

**O=c1ccn([N+](=O)[O-])cc1**

Energy above the relaxed shape: 0.202 eV

atom x y z Fx Fy Fz
O1 -1.585 -1.418 -2.347 -0.081 -0.438 -0.032
C2 -0.973 -0.902 -1.431 0.097 1.244 0.083
C3 -0.135 0.290 -1.627 0.881 0.449 -1.984
C4 0.583 0.862 -0.644 -0.471 -0.002 0.462
N5 0.450 0.371 0.644 0.022 0.139 0.173
N6 1.137 1.028 1.714 -0.633 -1.893 0.109
O7 0.967 0.484 2.810 0.564 1.350 -0.888
O8 1.828 1.956 1.385 0.057 0.243 0.662
C9 -0.373 -0.713 0.931 1.171 1.365 0.692
C10 -1.055 -1.294 -0.031 -1.189 -1.891 -1.057
H11 0.027 0.674 -2.682 -0.439 -0.549 1.496
H12 1.211 1.734 -0.726 0.023 -0.120 -0.173
H13 -0.373 -0.980 1.959 -0.135 -0.255 0.439
H14 -1.662 -2.173 0.194 0.134 0.359 0.018

**C=C[C@@H](C[C@@H](C=C)C1CCC1)OC**

Energy above the relaxed shape: 5.342 eV

atom x y z Fx Fy Fz
C1 -1.143 3.605 1.395 -2.445 -3.883 -3.542
C2 -0.468 2.433 1.539 -6.266 2.698 -3.685
C3 -0.828 1.164 0.912 3.478 -1.652 5.519
C4 0.287 0.502 0.211 0.743 0.483 -3.037
C5 -0.151 -0.869 -0.500 7.770 -0.332 5.308
C6 -1.096 -0.691 -1.433 -2.986 2.553 -5.266
C7 -2.265 -1.220 -1.334 -5.611 -2.204 -0.101
C8 1.156 -1.576 -1.241 -1.752 1.701 4.492
C9 2.536 -1.681 -0.390 -3.640 -8.391 -1.411
C10 3.187 -1.592 -1.752 0.210 0.421 1.098
C11 1.974 -0.890 -2.211 0.546 3.985 -1.161
O12 -0.994 0.246 2.156 2.199 0.304 -3.311
C13 -2.171 0.446 2.673 -2.974 1.362 7.577
H14 -2.003 3.562 0.615 1.035 0.082 1.652
H15 -0.917 4.572 1.626 1.106 2.039 1.259
H16 0.359 2.525 1.957 7.334 0.063 4.140
H17 -1.751 1.266 0.557 -3.550 -0.233 -2.514
H18 0.483 1.284 -0.566 0.254 -0.772 -0.170
H19 1.272 0.474 0.757 -1.437 -0.257 0.018
H20 -0.331 -1.540 0.431 -0.469 0.749 -1.927
H21 -0.989 -0.027 -2.359 0.695 -0.929 1.362
H22 -2.521 -1.769 -0.378 0.199 0.415 -1.303
H23 -3.145 -1.192 -2.141 2.243 0.191 1.847
H24 0.744 -2.485 -1.563 -0.001 -1.631 -0.380
H25 2.523 -2.742 0.205 0.436 2.040 -1.550
H26 2.648 -1.078 0.387 0.878 3.587 2.466
H27 3.984 -0.963 -1.616 2.595 1.124 -0.740
H28 3.359 -2.449 -2.341 0.485 -1.278 0.104
H29 1.772 -0.864 -3.253 -0.484 0.000 -0.946
H30 2.137 0.178 -1.833 -0.586 -1.027 -0.803
H31 -3.086 0.335 2.166 -0.832 -0.507 -1.710
H32 -2.282 -0.270 3.631 0.213 1.300 -1.985
H33 -2.334 1.532 3.224 0.612 -1.998 -1.299